# Bonds broken and formed, computed (isolated molecules, 298.15 K, bond dissociation enthalpies in kcal/mol, ±0.5 kcal/mol)

CCc1cc(OC(C)=O)cc(C(=O)O)n1 + F → CF + CCc1cc(OC=O)cc(C(=O)O)n1: ΔH 22.2 kcal/mol
  broken: C-C in CCc1cc(OC(C)=O)cc(C(=O)O)n1 94.2, F-H in F 136.3
  formed: C-F in CF 110.3, C-H in CCc1cc(OC=O)cc(C(=O)O)n1 98.0

CC(C)C1CCO1 + Cl → ClC1CCO1 + CCC: ΔH 7.6 kcal/mol
  broken: C-C in CC(C)C1CCO1 87.4, Cl-H in Cl 103.0
  formed: C-Cl in ClC1CCO1 84.4, C-H in CCC 98.4